Calculated reaction thermochemistry (gas phase, 298.15 K, ±4 kJ/mol)

reaction	reaction enthalpy (kJ/mol)
FC12CCCC1CCC(Oc1ccncn1)C2 + nitric acid, O[N+](=O)[O-] → O=[N+]([O-])c1nccc(OC2CCC3CCCC3(F)C2)n1 + water, O	-109.0